## Deprotonation enthalpies, calculated (gas phase, 298.15 K, machine-learned potential, ±1.9 kJ/mol)

### N#CCCCCCN

{"ion_formed": "N#C[CH-]CCCCN", "atom": "C", "deprotonation_enthalpy_kj_per_mol": 1560.9}
{"ion_formed": "N#CCCCCC[NH-]", "atom": "N", "deprotonation_enthalpy_kj_per_mol": 1607.4}

### N#CCCCCS

{"ion_formed": "N#CCCCC[S-]", "atom": "S", "deprotonation_enthalpy_kj_per_mol": 1441.7}
{"ion_formed": "N#C[CH-]CCCS", "atom": "C", "deprotonation_enthalpy_kj_per_mol": 1546.9}

### N#CCCCC[N+](=O)[O-]

{"ion_formed": "N#CCCC[CH-][N+](=O)[O-]", "atom": "C", "deprotonation_enthalpy_kj_per_mol": 1446.2}
{"ion_formed": "N#C[CH-]CCC[N+](=O)[O-]", "atom": "C", "deprotonation_enthalpy_kj_per_mol": 1520.8}

### N#CCCCF

{"ion_formed": "N#C[CH-]CCF", "atom": "C", "deprotonation_enthalpy_kj_per_mol": 1541.1}